Isomers (calculated, gas phase, 298.15 K, from a machine-learned potential, ±0.9 kJ/mol)

C8H13FO2:

{"isomer": "O=C[C@@]1(CO)CCC[C@@H](F)C1", "delta_h_relative_to_the_lowest_isomer_listed_kj_per_mol": 0.0}
{"isomer": "O=C[C@@]1(CO)CCC[C@H](F)C1", "delta_h_relative_to_the_lowest_isomer_listed_kj_per_mol": 2.7}

C9H17FO:

{"isomer": "CC(C)(C)[C@@H]1CCC[C@@H](F)O1", "delta_h_relative_to_the_lowest_isomer_listed_kj_per_mol": 0.0}
{"isomer": "CC(C)(C)[C@@H]1CCC[C@H](F)O1", "delta_h_relative_to_the_lowest_isomer_listed_kj_per_mol": 8.7}

C9H14O5S:

{"isomer": "O=C(O)OC[C@@H]1C[C@H]2OCC[C@@]2(O)CS1", "delta_h_relative_to_the_lowest_isomer_listed_kj_per_mol": 0.0}
{"isomer": "O=C(O)OC[C@@H]1C[C@@H]2OCC[C@]2(O)CS1", "delta_h_relative_to_the_lowest_isomer_listed_kj_per_mol": 3.3}
{"isomer": "O=C(O)OC[C@@H]1C[C@H]2OCC[C@]2(O)CS1", "delta_h_relative_to_the_lowest_isomer_listed_kj_per_mol": 3.3}
{"isomer": "O=C(O)OC[C@@H]1C[C@@H]2OCC[C@@]2(O)CS1", "delta_h_relative_to_the_lowest_isomer_listed_kj_per_mol": 3.8}